Geometry, computed (isolated molecules, Å, at the energy minimum)

23
C8H9F3N2O
H 3.7571 -0.4898 1.7353
C -0.6678 1.0009 -0.8903
H -1.7744 2.6434 -1.6493
F -1.4965 -3.4068 -0.0867
C 0.4898 0.0233 0.8237
N -0.3045 -1.0410 0.8791
H -2.3891 -0.1165 -1.5982
C -1.5615 -0.0712 -0.9076
F -3.1691 -2.2614 -0.8142
C 2.8965 -0.5358 1.0713
C -0.8056 2.1676 -1.8330
C -1.3168 -1.0678 0.0099
C 1.6650 0.0674 1.7474
H -0.8208 1.7866 -2.8580
H 0.7706 2.7809 -0.9495
H 1.4180 -0.4924 2.6468
H 3.1382 0.0090 0.1597
H 2.7171 -1.5783 0.8135
O 0.2285 3.0981 -1.6847
C -2.1988 -2.2930 0.1051
N 0.3457 1.0464 -0.0367
H 1.8568 1.1047 2.0155
F -2.7782 -2.3746 1.3010

Structure: CCc1nc(CO)cc(C(F)(F)F)n1